Enthalpies of isomers, computed (isolated molecules, 298.15 K)

C7H16BNO2S (±0.01 eV)

isomer: relative enthalpy (eV)
C[C@@]1(S)CCC[C@@H]1B(O)OCN: 0.000
C[C@@]1(S)CCC[C@H]1B(O)OCN: 0.039

C9H12O3 (±0.02 eV)

C=C(C)[C@@H](C=O)/C=C\C(=O)OC: 0.157
COC/C=C/[C@@H](O)c1ccco1: 1.032
COC(=O)/C=C\[C@@H](C=O)C1CC1: 0.548
CC(=O)O/C=C\[C@@H](C=O)C1CC1: 0.449
C=CO[C@@H](/C=C/C(=O)O)C1CC1: 0.734
C=CO[C@@H](C=C)/C=C/CC(=O)O: 0.595
C=CO[C@@H](C=C)/C=C/C(=O)OC: 0.974
O=C[C@@H](/C=C/C(=O)O)C1CCC1: 0.000

C6H11NO4S (±0.01 eV)

CS(=O)(=O)[C@@H]1C(=O)OC[C@@H]1CN: 0.056
CS(=O)(=O)[C@@H]1C(=O)OC[C@H]1CN: 0.000

C6H8F3NO3 (±0.02 eV)

C=C[C@@H](N)OC(=O)COC(F)(F)F: 1.169
O=C(O)[C@@H]1CN(C(F)(F)F)CCO1: 0.633
O=CN(CCC(=O)O)CC(F)(F)F: 0.000
NCCC(=O)C(=O)COC(F)(F)F: 1.349
CC(=O)CNC(=O)OCC(F)(F)F: 0.179

C16H21N3O3 (±0.014 eV)

CC(=O)[C@@H]1C[C@H]2NC[C@@H]2[C@H]1OC1(OCc2cnccn2)CC1: 0.865
CC(=O)[C@@H]1C[C@@H]2NC[C@@H]2[C@@H]1OC1(OCc2cnccn2)CC1: 0.000

C6H8N4 (±0.02 eV)

c1ncc2c(n1)NCNC2: 0.000
C=Cc1ncnnc1CN: 1.727